Computed reaction thermochemistry (gas phase, 298.15 K, ±0.5 to 1 kcal/mol)

reaction: reaction enthalpy (kcal/mol)
- CC(=O)Oc1cccc(Cl)n1 + chlorine (ClCl) ⇌ CC(=O)Oc1ccc(Cl)c(Cl)n1 + hydrogen chloride (Cl): -26.0
- COC(=O)c1oc(N)cc1Cc1ccccc1 + methane (C) ⇌ methyl formate (COC=O) + Cc1oc(N)cc1Cc1ccccc1: 9.8
- COC(=O)c1oc(N)cc1Cc1ccccc1 + nitric acid (O[N+](=O)[O-]) ⇌ COC(=O)c1oc(N)cc1Cc1cccc([N+](=O)[O-])c1 + water (O): -31.6
- [N-]=[N+]=CCCCO + methane (C) ⇌ CCCC=[N+]=[N-] + methanol (CO): 6.2
- [N-]=[N+]=CCCCO + methane (C) ⇌ CCC=[N+]=[N-] + ethanol (CCO): 3.6
- Fc1ccccc1-c1ccccc1 + chlorine (ClCl) ⇌ Fc1ccccc1-c1cccc(Cl)c1 + hydrogen chloride (Cl): -29.4
- Fc1ccccc1-c1ccccc1 + chlorine (ClCl) ⇌ Fc1c(Cl)cccc1-c1ccccc1 + hydrogen chloride (Cl): -26.7
- O=C(O)c1ccc(CO)cc1 + methane (C) ⇌ Cc1ccc(CO)cc1 + formic acid (O=CO): 10.1
- O=C(O)c1ccc(CO)cc1 + chlorine (ClCl) ⇌ O=C(O)c1ccc(C(O)Cl)cc1 + hydrogen chloride (Cl): -32.6
- c1ccc(Oc2cncs2)cc1 + nitric acid (O[N+](=O)[O-]) ⇌ O=[N+]([O-])c1ncsc1Oc1ccccc1 + water (O): -23.6
- c1ccc(Oc2cncs2)cc1 + chlorine (ClCl) ⇌ Clc1cccc(Oc2cncs2)c1 + hydrogen chloride (Cl): -29.0
- O=S(=O)(CC1CC1)NCc1ccccc1 + chlorine (ClCl) ⇌ O=S(=O)(CC1CC1)NC(Cl)c1ccccc1 + hydrogen chloride (Cl): -29.1
- O=S(=O)(CC1CC1)NCc1ccccc1 + hydrogen ([H][H]) ⇌ CC(C)CS(=O)(=O)NCc1ccccc1: -37.7
- Cc1ccc(C2CCC2C#N)cc1 + nitric acid (O[N+](=O)[O-]) ⇌ Cc1ccc(C2CCC2C#N)c([N+](=O)[O-])c1 + water (O): -28.5
- Cc1ccc(C2CCC2C#N)cc1 + water (O) ⇌ Cc1ccc(C2CCC2C(N)=O)cc1: -17.9
- CC(=O)NCP(C)C + chlorine (ClCl) ⇌ CC(=O)NC(Cl)P(C)C + hydrogen chloride (Cl): -30.6
- CC(=O)NCP(C)C + chlorine (ClCl) ⇌ CC(=O)NCP(C)CCl + hydrogen chloride (Cl): -27.6
- CCc1ccnnn1 + chlorine (ClCl) ⇌ CCc1cc(Cl)nnn1 + hydrogen chloride (Cl): -29.3
- CCc1ccnnn1 + methane (C) ⇌ ethane (CC) + Cc1ccnnn1: 2.7